Torsional energies of O=C1C[C@@H](CF)C(=O)N1 (calculated, gas phase, the rest relaxed at each angle, atoms numbered as in the SMILES, hydrogens last, ±0.004 eV)

| C3-C4-C5-F6 angle (degrees) | torsional energy (eV) |
| --- | --- |
| 0 | 0.177 |
| 30 | 0.056 |
| 60 | 0.000 |
| 90 | 0.164 |
| 120 | 0.311 |
| 150 | 0.213 |
| 180 | 0.136 |
| 210 | 0.158 |
| 240 | 0.178 |
| 270 | 0.080 |
| 300 | 0.023 |
| 330 | 0.121 |